Calculated geometry (gas phase, Å, at the energy minimum)

CC(=O)CC/C(Br)=N/O, C5H8BrNO2:

17
C5H8BrNO2
Br 0.256 -0.415 -3.087
C 0.185 0.909 -0.514
H -0.839 -0.999 -0.400
C -1.222 0.067 1.399
O 2.999 0.413 -2.767
O -1.507 1.220 1.633
C 1.068 0.533 -1.658
C -1.763 -1.074 2.220
H 3.884 0.744 -2.591
N 2.300 0.836 -1.647
C -0.303 -0.308 0.257
H -2.359 -0.688 3.041
H -0.946 -1.683 2.605
H 0.753 1.566 0.141
H -0.669 1.471 -0.887
H -2.377 -1.719 1.591
H 0.540 -0.873 0.664

Rotational constants (GHz): 2.022, 0.510, 0.444

CC(=O)CC/C(CO)=N/O, C6H11NO3:

21
C6H11NO3
H -1.631 -0.852 -0.761
H 0.211 2.087 -1.364
O -0.585 3.052 0.799
C -1.341 -0.431 0.199
H 2.038 -2.808 1.084
H 2.659 -1.182 1.307
H -2.195 -0.508 0.870
O -0.951 0.720 -2.412
O 1.056 -0.894 -1.216
H -1.499 2.436 -1.497
H -0.489 -2.251 1.008
H -0.260 0.056 -2.310
C -0.782 1.629 -1.354
C -1.008 1.026 0.015
H 0.103 -0.792 1.765
C 2.277 -1.882 0.563
H -0.581 3.451 1.671
C -0.185 -1.220 0.802
H 3.036 -2.057 -0.192
N -0.918 1.713 1.089
C 1.046 -1.293 -0.067

Rotational constants (GHz): 1.799, 0.900, 0.751

CC(=O)CC/C(Cc1ccccc1)=N/O, C12H15NO2:

30
C12H15NO2
H -1.300 -0.073 -1.863
O 0.731 1.507 -2.048
H -1.994 2.841 0.294
H 2.427 -2.783 -1.230
C -2.031 0.768 -0.065
C -0.380 -1.132 -0.261
C 1.817 -2.503 0.810
H -0.990 -0.863 1.778
H 2.783 2.062 0.268
H 0.212 1.704 1.103
C 0.052 2.188 0.138
N -2.946 0.724 0.830
H 0.343 3.235 0.271
H 0.951 -2.057 2.723
C 2.384 1.256 -0.349
C -1.571 -0.418 -0.866
C 1.681 -2.366 -0.567
H 0.505 -1.553 -2.167
H 2.280 0.374 0.287
H 3.060 1.035 -1.169
H -4.153 -0.435 1.642
C 0.854 -1.955 1.651
H -1.485 2.383 -1.338
C 1.026 1.625 -0.878
C -1.416 2.120 -0.281
O -3.459 -0.579 0.995
H -2.400 -1.120 -0.954
H 2.665 -3.030 1.224
C 0.593 -1.681 -1.096
C -0.238 -1.277 1.119

Rotational constants (GHz): 0.737, 0.585, 0.401

CC(=O)CC/C(Cc1ccccc1)=N\O, C12H15NO2:

30
C12H15NO2
H 0.281 -0.766 -4.806
H -0.313 2.556 1.996
C 0.540 -1.003 -2.691
H 0.118 -1.634 0.620
H 1.619 -0.918 -2.733
O 2.957 1.481 0.623
C -0.081 -1.200 -1.457
C -0.581 0.764 4.182
N 2.554 0.172 0.270
C 1.280 0.086 0.184
H -0.745 1.807 4.451
C 0.201 1.596 1.890
H -1.955 -1.439 -0.451
C -1.470 -1.299 -1.408
H 1.588 -1.942 -0.321
C 0.347 1.242 0.413
H -1.335 0.131 4.640
C 0.743 -1.267 -0.194
O -1.229 -0.300 2.154
H -2.186 -0.948 -4.704
C -2.226 -1.209 -2.573
H -0.629 0.997 -0.001
H 3.913 1.401 0.609
C -0.600 0.591 2.686
H 0.405 0.485 4.556
C -0.213 -0.914 -3.855
C -1.600 -1.017 -3.799
H 1.178 1.728 2.358
H 0.740 2.108 -0.116
H -3.303 -1.289 -2.522

Rotational constants (GHz): 0.936, 0.371, 0.293

CC(=O)N/C(CP(C)C)=N/O, C6H13N2O2P:

24
C6H13N2O2P
H -1.524 0.822 1.674
H 1.510 -1.357 0.433
N -0.354 -0.406 -1.268
O 1.915 -0.494 -1.569
H 1.493 0.793 -3.712
H 2.084 1.404 0.281
H -1.219 -0.257 -1.764
H 0.352 1.774 0.145
C 1.178 1.627 0.841
H -0.230 1.074 -3.374
P 0.856 0.291 2.059
O -1.930 -2.003 1.411
H -2.849 -2.273 1.373
C -0.536 -1.045 -0.033
H 1.335 2.552 1.397
C 0.572 0.339 -3.364
C 0.806 -0.227 -1.984
C 0.571 -1.179 0.948
H 0.305 -0.472 -4.041
H -0.816 1.712 3.037
C -0.856 0.746 2.533
H -1.259 0.011 3.227
H 0.348 -2.018 1.603
N -1.753 -1.415 0.147

Rotational constants (GHz): 1.232, 0.736, 0.544

CC(=O)N/C(CP(C)C)=N\O, C6H13N2O2P:

24
C6H13N2O2P
C -1.371 0.717 2.420
C 2.050 -2.305 -1.892
H -0.953 0.760 -1.251
C 1.050 -1.222 -1.577
H 2.549 -0.255 -0.565
C -0.583 0.959 -0.249
P -1.352 -0.298 0.888
H -1.890 1.665 2.275
C 0.901 0.859 -0.216
C -3.092 -0.079 0.350
N 1.543 1.775 0.418
H -1.857 0.161 3.220
H 3.050 -1.904 -2.050
N 1.565 -0.224 -0.773
O -0.093 -1.248 -1.978
H 2.088 -3.001 -1.054
H -0.858 1.966 0.061
H 1.719 -2.837 -2.776
H -3.219 -0.524 -0.636
O 2.935 1.497 0.405
H 3.289 2.235 0.904
H -3.754 -0.594 1.044
H -3.374 0.975 0.309
H -0.344 0.921 2.723

Rotational constants (GHz): 1.123, 0.720, 0.493